Bond strengths, calculated (isolated molecules, 298.15 K, machine-learned potential, ±1.8 kJ/mol):

C=CCC=COCF:

bond: radicals formed; bond dissociation enthalpy (kJ/mol)
- C-F: [CH2]OC=CCC=C + [F]; 483
- C-H: [CH]=CCC=COCF + [H]; 466
- C-H: C=CC[C]=COCF + [H]; 462
- C-H: C=CCC=[C]OCF + [H]; 459
- C-H: C=[C]CC=COCF + [H]; 453
- C-H: C=CCC=CO[CH]F + [H]; 418
- C-O: [CH]=CCC=C + [O]CF; 404
- C-C: [CH2]C=C + [CH]=COCF; 366
- C-C: [CH]=C + [CH2]C=COCF; 354
- C-H: C=C[CH]C=COCF + [H]; 316
- C-O: C=CCC=C[O] + [CH2]F; 287

C=CCCOC=C:

- C-H: [CH]=COCCC=C + [H]; 473
- C-H: [CH]=CCCOC=C + [H]; 465
- C-H: C=[C]OCCC=C + [H]; 459
- C-H: C=[C]CCOC=C + [H]; 452
- C-O: C=CCC[O] + [CH]=C; 423
- C-C: [CH]=C + [CH2]COC=C; 423
- C-H: C=CC[CH]OC=C + [H]; 407
- C-H: C=C[CH]COC=C + [H]; 362
- C-C: [CH2]C=C + [CH2]OC=C; 310
- C-O: [CH2]CC=C + C=C[O]; 278

C=CCOC=C:

- C-H: [CH]=COCC=C + [H]; 472
- C-H: [CH]=CCOC=C + [H]; 467
- C-H: C=[C]OCC=C + [H]; 460
- C-H: C=[C]COC=C + [H]; 458
- C-O: C=CC[O] + [CH]=C; 423
- C-C: [CH]=C + [CH2]OC=C; 412
- C-H: C=C[CH]OC=C + [H]; 347
- C-O: [CH2]C=C + C=C[O]; 211